## Bond lengths and angles (computed, gas phase, atoms numbered as in the SMILES, hydrogens last)

### CC(C)[C@@H]1NCC[C@H](CN)[C@H]1C(=O)Nc1cncnn1

| bond | length (Å) |
| --- | --- |
| C1-C2 | 1.526 |
| C2-C3 | 1.528 |
| C2-C4 | 1.539 |
| C4-N5 | 1.462 |
| N5-C6 | 1.454 |
| C6-C7 | 1.524 |
| C7-C8 | 1.523 |
| C8-C9 | 1.529 |
| C9-N10 | 1.468 |
| C8-C11 | 1.542 |
| C11-C12 | 1.512 |
| C12=O13 | 1.216 |
| C12-N14 | 1.378 |
| N14-C15 | 1.387 |
| C15:C16 | 1.409 |
| C16:N17 | 1.318 |
| N17:C18 | 1.341 |
| C18:N19 | 1.324 |
| N19:N20 | 1.331 |
| C11-C4 | 1.542 |
| N20:C15 | 1.328 |

| angle | value (degrees) |
| --- | --- |
| C1-C2-C3 | 109.5 |
| C1-C2-C4 | 114.3 |
| C3-C2-C4 | 113.5 |
| C2-C4-N5 | 107.6 |
| C2-C4-C11 | 114.7 |
| N5-C4-C11 | 112.0 |
| C4-N5-C6 | 114.0 |
| N5-C6-C7 | 113.1 |
| C6-C7-C8 | 109.8 |
| C7-C8-C9 | 112.6 |
| C7-C8-C11 | 109.9 |
| C9-C8-C11 | 111.9 |
| C8-C9-N10 | 111.8 |
| C8-C11-C12 | 107.2 |

### OCCCOCCCO

| bond | length (Å) |
| --- | --- |
| O1-C2 | 1.416 |
| C2-C3 | 1.521 |
| C3-C4 | 1.513 |
| C4-O5 | 1.418 |
| O5-C6 | 1.417 |
| C6-C7 | 1.512 |
| C7-C8 | 1.513 |
| C8-O9 | 1.424 |

| angle | value (degrees) |
| --- | --- |
| O1-C2-C3 | 112.7 |
| C2-C3-C4 | 112.9 |
| C3-C4-O5 | 109.1 |
| C4-O5-C6 | 112.2 |
| O5-C6-C7 | 108.4 |
| C6-C7-C8 | 112.7 |
| C7-C8-O9 | 107.6 |

### O=C(/C=C/[C@@H](O)[C@H]1CO1)C(F)F

| bond | length (Å) |
| --- | --- |
| O1=C2 | 1.212 |
| C2-C3 | 1.476 |
| C3=C4 | 1.334 |
| C4-C5 | 1.500 |
| C5-O6 | 1.404 |
| C5-C7 | 1.517 |
| C7-C8 | 1.457 |
| C8-O9 | 1.440 |
| C2-C10 | 1.527 |
| C10-F11 | 1.356 |
| C10-F12 | 1.355 |
| O9-C7 | 1.427 |

| angle | value (degrees) |
| --- | --- |
| O1-C2-C3 | 125.1 |
| O1-C2-C10 | 118.8 |
| C3-C2-C10 | 116.1 |
| C2-C3-C4 | 120.1 |
| C3-C4-C5 | 124.3 |
| C4-C5-O6 | 113.1 |
| C4-C5-C7 | 109.8 |
| O6-C5-C7 | 110.7 |
| C5-C7-C8 | 121.0 |
| C5-C7-O9 | 113.8 |
| C8-C7-O9 | 59.9 |
| C7-C8-O9 | 59.0 |
| C8-O9-C7 | 61.1 |
| C2-C10-F11 | 109.0 |

### C[Si](C)(C[N+](=O)[O-])N(Cc1nncs1)c1ccnc(N)c1

| bond | length (Å) |
| --- | --- |
| C1-Si2 | 1.858 |
| Si2-C3 | 1.853 |
| Si2-C4 | 1.915 |
| C4-N5 | 1.472 |
| N5=O6 | 1.223 |
| N5-O7 | 1.228 |
| Si2-N8 | 1.740 |
| N8-C9 | 1.464 |
| C9-C10 | 1.500 |
| C10:N11 | 1.303 |
| N11:N12 | 1.368 |
| N12:C13 | 1.299 |
| C13:S14 | 1.715 |
| N8-C15 | 1.412 |
| C15:C16 | 1.405 |
| C16:C17 | 1.382 |
| C17:N18 | 1.338 |
| N18:C19 | 1.332 |
| C19-N20 | 1.376 |
| C19:C21 | 1.403 |
| S14:C10 | 1.719 |
| C21:C15 | 1.384 |

| angle | value (degrees) |
| --- | --- |
| C1-Si2-C3 | 112.4 |
| C1-Si2-C4 | 102.8 |
| C1-Si2-N8 | 108.8 |
| C3-Si2-C4 | 109.4 |
| C3-Si2-N8 | 110.4 |
| C4-Si2-N8 | 112.8 |
| Si2-C4-N5 | 112.3 |
| C4-N5-O6 | 118.0 |
| C4-N5-O7 | 117.6 |
| O6-N5-O7 | 124.3 |
| Si2-N8-C9 | 118.9 |
| Si2-N8-C15 | 124.1 |
| C9-N8-C15 | 116.3 |
| N8-C9-C10 | 111.2 |

### COC(=O)c1nc2c(cc1C=O)C[C@@H](OC)CC2

| bond | length (Å) |
| --- | --- |
| C1-O2 | 1.432 |
| O2-C3 | 1.330 |
| C3=O4 | 1.209 |
| C3-C5 | 1.500 |
| C5:N6 | 1.332 |
| N6:C7 | 1.335 |
| C7:C8 | 1.403 |
| C8:C9 | 1.385 |
| C9:C10 | 1.392 |
| C10-C11 | 1.490 |
| C11=O12 | 1.212 |
| C8-C13 | 1.507 |
| C13-C14 | 1.516 |
| C14-O15 | 1.418 |
| O15-C16 | 1.410 |
| C14-C17 | 1.525 |
| C17-C18 | 1.522 |
| C10:C5 | 1.399 |
| C18-C7 | 1.503 |

| angle | value (degrees) |
| --- | --- |
| C1-O2-C3 | 114.1 |
| O2-C3-O4 | 124.0 |
| O2-C3-C5 | 112.4 |
| O4-C3-C5 | 123.5 |
| C3-C5-N6 | 115.8 |
| C3-C5-C10 | 121.1 |
| N6-C5-C10 | 123.0 |
| C5-N6-C7 | 119.0 |
| N6-C7-C8 | 122.7 |
| N6-C7-C18 | 115.9 |
| C8-C7-C18 | 121.4 |
| C7-C8-C9 | 117.5 |
| C7-C8-C13 | 121.8 |
| C9-C8-C13 | 120.7 |

### O=CC/C=C\CCc1ccccc1

| bond | length (Å) |
| --- | --- |
| O1=C2 | 1.206 |
| C2-C3 | 1.507 |
| C3-C4 | 1.495 |
| C4=C5 | 1.335 |
| C5-C6 | 1.500 |
| C6-C7 | 1.542 |
| C7-C8 | 1.502 |
| C8:C9 | 1.396 |
| C9:C10 | 1.390 |
| C10:C11 | 1.392 |
| C11:C12 | 1.390 |
| C12:C13 | 1.391 |
| C13:C8 | 1.394 |

| angle | value (degrees) |
| --- | --- |
| O1-C2-C3 | 124.9 |
| C2-C3-C4 | 113.4 |
| C3-C4-C5 | 125.9 |
| C4-C5-C6 | 126.9 |
| C5-C6-C7 | 112.6 |
| C6-C7-C8 | 111.4 |
| C7-C8-C9 | 120.0 |
| C7-C8-C13 | 121.3 |
| C9-C8-C13 | 118.5 |
| C8-C9-C10 | 120.9 |
| C9-C10-C11 | 120.0 |
| C10-C11-C12 | 119.6 |
| C11-C12-C13 | 120.2 |
| C12-C13-C8 | 120.8 |